Reaction enthalpies from bond strengths, calculated (gas phase, 298.15 K, bond dissociation enthalpies in kcal/mol, from a machine-learned potential, ±0.6 kcal/mol):

C=CS(=O)(=O)CCOC(F)(F)F + CCl -> COC(F)(F)F + C=CS(=O)(=O)CCCl; broken O-C in C=CS(=O)(=O)CCOC(F)(F)F 97.0, C-Cl in CCl 83.6; formed O-C in COC(F)(F)F 97.3, C-Cl in C=CS(=O)(=O)CCCl 82.3; ΔH 180.6 - 179.6 = 1.0 kcal/mol